Relaxed molecules, calculated positions (Å). Atoms in the order of the SMILES, hydrogens last

atom,x (Å),y (Å),z (Å)
C1,2.783,1.165,-1.096
C2,1.548,0.954,-0.609
C3,0.958,1.939,0.310
C4,0.015,1.752,1.249
C5,-0.657,0.507,1.649
C6,-2.158,0.539,1.842
C7,-1.257,0.439,3.032
C8,0.771,-0.228,-1.053
C9,1.370,-1.487,-1.134
C10,0.659,-2.593,-1.588
C11,-0.660,-2.419,-1.962
F12,-1.357,-3.483,-2.400
C13,-1.291,-1.190,-1.893
C14,-0.568,-0.099,-1.432
H15,3.358,2.028,-0.793
H16,3.229,0.487,-1.810
H17,1.371,2.937,0.225
H18,-0.285,2.629,1.816
H19,-0.254,-0.417,1.264
H20,-2.712,-0.338,1.542
H21,-2.653,1.480,1.663
H22,-1.201,-0.505,3.551
H23,-1.150,1.312,3.658
H24,2.397,-1.605,-0.821
H25,1.110,-3.572,-1.648
H26,-2.324,-1.099,-2.195
H27,-1.046,0.869,-1.361

Bonds of each atom but hydrogen, with their lengths:
C1: C2 1.344, H15 1.080, H16 1.081
C2: C1 1.344, C3 1.471, C8 1.483
C3: C2 1.471, C4 1.344, H17 1.083
C4: C3 1.344, C5 1.470, H18 1.087
C5: C4 1.470, C6 1.514, C7 1.509, H19 1.079
C6: C5 1.514, C7 1.496, H20 1.080, H21 1.078
C7: C5 1.509, C6 1.496, H22 1.079, H23 1.080
C8: C2 1.483, C9 1.397, C14 1.398
C9: C8 1.397, C10 1.391, H24 1.080
C10: C9 1.391, C11 1.382, H25 1.080
C11: C10 1.382, F12 1.345, C13 1.383
F12: C11 1.345
C13: C11 1.383, C14 1.388, H26 1.080
C14: C8 1.398, C13 1.388, H27 1.082

Double bonds: C1=C2, C3=C4
Aromatic bonds: C8:C9, C8:C14, C9:C10, C10:C11, C11:C13, C13:C14

SMILES: C=C(/C=C\C1CC1)c1ccc(F)cc1

atom,x (Å),y (Å),z (Å)
C1,0.381,-0.014,2.238
Si2,0.568,-0.074,0.383
C3,1.685,-1.483,-0.112
C4,1.201,1.552,-0.267
C5,-1.151,-0.391,-0.398
C6,-2.136,0.513,0.272
O7,-2.431,1.614,-0.136
C8,-1.098,-0.170,-1.894
Cl9,-2.564,-0.811,-2.708
H10,1.358,0.095,2.712
H11,-0.073,-0.927,2.626
H12,-0.234,0.829,2.552
H13,1.771,-1.572,-1.196
H14,2.689,-1.331,0.286
H15,1.314,-2.433,0.275
H16,1.399,1.504,-1.339
H17,2.133,1.828,0.229
H18,0.476,2.349,-0.097
H19,-1.405,-1.430,-0.166
H20,-2.564,0.139,1.219
H21,-0.256,-0.677,-2.357
H22,-1.063,0.891,-2.120

Bonds of each atom but hydrogen, with their lengths:
C1: Si2 1.865, H10 1.091, H11 1.091, H12 1.090
Si2: C1 1.865, C3 1.865, C4 1.862, C5 1.915
C3: Si2 1.865, H13 1.091, H14 1.091, H15 1.091
C4: Si2 1.862, H16 1.091, H17 1.091, H18 1.091
C5: Si2 1.915, C6 1.495, C8 1.513, H19 1.094
C6: C5 1.495, O7 1.211, H20 1.104
O7: C6 1.211
C8: C5 1.513, Cl9 1.795, H21 1.086, H22 1.085
Cl9: C8 1.795

Double bond: C6=O7

SMILES: C[Si](C)(C)[C@@H](C=O)CCl

atom,x (Å),y (Å),z (Å)
C1,-1.072,0.814,3.099
C2,-0.244,0.383,1.930
O3,0.958,0.431,1.858
O4,-1.023,-0.073,0.927
C5,-0.326,-0.503,-0.254
C6,-1.285,-1.411,-1.009
C7,-2.498,-0.706,-1.424
N8,-3.439,-0.122,-1.753
C9,0.116,0.707,-1.067
S10,1.478,0.315,-2.203
C11,2.791,0.264,-0.981
O12,1.265,-1.085,-2.660
H13,-1.727,1.629,2.795
H14,-0.421,1.136,3.902
H15,-1.703,-0.008,3.428
H16,0.536,-1.095,0.049
H17,-1.565,-2.252,-0.376
H18,-0.766,-1.786,-1.890
H19,0.470,1.506,-0.417
H20,-0.705,1.084,-1.677
H21,2.549,-0.433,-0.184
H22,2.937,1.265,-0.578
H23,3.681,-0.059,-1.516

Bonds of each atom but hydrogen, with their lengths:
C1: C2 1.496, H13 1.089, H14 1.083, H15 1.087
C2: C1 1.496, O3 1.205, O4 1.349
O3: C2 1.205
O4: C2 1.349, C5 1.437
C5: O4 1.437, C6 1.521, C9 1.523, H16 1.089
C6: C5 1.521, C7 1.463, H17 1.089, H18 1.089
C7: C6 1.463, N8 1.155
N8: C7 1.155
C9: C5 1.523, S10 1.816, H19 1.089, H20 1.090
S10: C9 1.816, C11 1.794, O12 1.488
C11: S10 1.794, H21 1.086, H22 1.089, H23 1.087
O12: S10 1.488

Double bonds: C2=O3, S10=O12
Triple bond: C7#N8

SMILES: CC(=O)O[C@@H](CC#N)C[S@@](C)=O

atom,x (Å),y (Å),z (Å)
C1,-3.235,-1.782,-0.505
C2,-3.033,-2.116,0.769
O3,-2.147,-1.575,1.646
C4,-1.276,-0.571,1.131
C5,-1.982,0.696,0.897
C6,-2.531,1.757,0.727
C7,-3.215,3.030,0.527
C8,-0.203,-0.408,2.168
C9,1.105,-0.259,1.942
C10,1.778,-0.171,0.637
C11,3.041,-0.757,0.491
C12,3.714,-0.718,-0.720
C13,3.113,-0.067,-1.786
N14,3.818,-0.016,-3.072
O15,3.269,0.564,-3.997
O16,4.913,-0.556,-3.139
C17,1.878,0.550,-1.675
C18,1.215,0.498,-0.456
H19,-2.719,-0.979,-1.003
H20,-3.975,-2.336,-1.062
H21,-3.589,-2.906,1.251
H22,-0.847,-0.931,0.191
H23,-2.566,3.862,0.791
H24,-3.519,3.146,-0.512
H25,-4.105,3.081,1.151
H26,-0.565,-0.455,3.187
H27,1.760,-0.223,2.805
H28,3.492,-1.259,1.336
H29,4.682,-1.175,-0.848
H30,1.459,1.064,-2.525
H31,0.270,1.010,-0.346

Bonds of each atom but hydrogen, with their lengths:
C1: C2 1.332, H19 1.077, H20 1.079
C2: C1 1.332, O3 1.359, H21 1.080
O3: C2 1.359, C4 1.425
C4: O3 1.425, C5 1.469, C8 1.501, H22 1.094
C5: C4 1.469, C6 1.207
C6: C5 1.207, C7 1.459
C7: C6 1.459, H23 1.088, H24 1.089, H25 1.088
C8: C4 1.501, C9 1.336, H26 1.082
C9: C8 1.336, C10 1.471, H27 1.084
C10: C9 1.471, C11 1.400, C18 1.400
C11: C10 1.400, C12 1.386, H28 1.081
C12: C11 1.386, C13 1.386, H29 1.078
C13: C12 1.386, N14 1.467, C17 1.385
N14: C13 1.467, O15 1.222, O16 1.223
O15: N14 1.222
O16: N14 1.223
C17: C13 1.385, C18 1.389, H30 1.078
C18: C10 1.400, C17 1.389, H31 1.080

Double bonds: C1=C2, C8=C9, N14=O15
Triple bond: C5#C6
Aromatic bonds: C10:C11, C10:C18, C11:C12, C12:C13, C13:C17, C17:C18

SMILES: C=CO[C@@H](C#CC)/C=C\c1ccc([N+](=O)[O-])cc1

atom,x (Å),y (Å),z (Å)
O1,1.664,-2.196,-1.409
C2,0.452,-2.227,-1.542
C3,-0.211,-2.195,-2.891
Si4,-0.363,-0.420,-3.504
N5,-0.398,-2.256,-0.475
C6,0.091,-2.037,0.876
C7,0.108,-0.576,1.247
C8,-0.845,-0.049,2.112
C9,-0.858,1.308,2.418
C10,0.093,2.143,1.848
C11,0.126,3.604,2.180
F12,1.138,3.899,3.009
F13,0.298,4.356,1.085
F14,-0.998,4.017,2.772
C15,1.058,1.628,0.985
C16,1.067,0.276,0.688
H17,0.417,-2.748,-3.588
H18,-1.200,-2.656,-2.871
H19,-0.992,-0.421,-4.837
H20,0.968,0.205,-3.576
H21,-1.215,0.340,-2.567
H22,-1.376,-2.111,-0.651
H23,1.096,-2.450,0.913
H24,-0.539,-2.594,1.567
H25,-1.586,-0.703,2.554
H26,-1.601,1.712,3.090
H27,1.796,2.287,0.550
H28,1.811,-0.135,0.018

Bonds of each atom but hydrogen, with their lengths:
O1: C2 1.220
C2: O1 1.220, C3 1.503, N5 1.364
C3: C2 1.503, Si4 1.884, H17 1.089, H18 1.091
Si4: C3 1.884, H19 1.474, H20 1.472, H21 1.477
N5: C2 1.364, C6 1.453, H22 1.004
C6: N5 1.453, C7 1.507, H23 1.087, H24 1.088
C7: C6 1.507, C8 1.391, C16 1.399
C8: C7 1.391, C9 1.391, H25 1.083
C9: C8 1.391, C10 1.388, H26 1.080
C10: C9 1.388, C11 1.499, C15 1.393
C11: C10 1.499, F12 1.341, F13 1.339, F14 1.336
F12: C11 1.341
F13: C11 1.339
F14: C11 1.336
C15: C10 1.393, C16 1.384, H27 1.081
C16: C7 1.399, C15 1.384, H28 1.082

Double bond: O1=C2
Aromatic bonds: C7:C8, C7:C16, C8:C9, C9:C10, C10:C15, C15:C16

SMILES: O=C(C[SiH3])NCc1ccc(C(F)(F)F)cc1

atom,x (Å),y (Å),z (Å)
C1,-1.504,-0.884,-3.428
C2,-0.798,0.085,-2.516
O3,0.359,-0.088,-2.159
N4,-1.513,1.165,-2.121
C5,-0.940,2.180,-1.259
C6,-1.005,1.793,0.216
O7,-1.768,2.344,0.993
N8,-0.161,0.803,0.571
C9,-0.205,0.259,1.916
C10,0.966,-0.611,2.173
C11,2.013,-0.539,3.032
C12,2.815,-1.702,2.790
C13,2.193,-2.384,1.800
O14,1.061,-1.738,1.411
H15,-2.544,-0.624,-3.606
H16,-1.446,-1.876,-2.987
H17,-0.973,-0.910,-4.376
H18,-2.484,1.226,-2.364
H19,0.095,2.333,-1.561
H20,-1.500,3.102,-1.377
H21,0.350,0.323,-0.159
H22,-1.132,-0.300,2.066
H23,-0.208,1.080,2.630
H24,2.190,0.246,3.746
H25,3.725,-1.987,3.285
H26,2.412,-3.299,1.282

Bonds of each atom but hydrogen, with their lengths:
C1: C2 1.506, H15 1.087, H16 1.087, H17 1.087
C2: C1 1.506, O3 1.223, N4 1.354
O3: C2 1.223
N4: C2 1.354, C5 1.450, H18 1.003
C5: N4 1.450, C6 1.526, H19 1.089, H20 1.085
C6: C5 1.526, O7 1.220, N8 1.349
O7: C6 1.220
N8: C6 1.349, C9 1.452, H21 1.012
C9: N8 1.452, C10 1.481, H22 1.093, H23 1.088
C10: C9 1.481, C11 1.356, O14 1.364
C11: C10 1.356, C12 1.433, H24 1.076
C12: C11 1.433, C13 1.354, H25 1.074
C13: C12 1.354, O14 1.360, H26 1.074
O14: C10 1.364, C13 1.360

Double bonds: C2=O3, C6=O7
Aromatic bonds: C10:C11, C10:O14, C11:C12, C12:C13, C13:O14

SMILES: CC(=O)NCC(=O)NCc1ccco1